Calculated geometry (isolated molecules, Å, at the energy minimum)

C1CC[C@@H]2[C@@H](C1)CN[C@@H]1CCOC[C@H]21, C12H21NO

35
C1CC[C@@H]2[C@@H](C1)CN[C@@H]1CCOC[C@H]21 C12H21NO
H -0.177 3.268 -2.541
C 0.449 -3.210 0.572
C -0.335 -1.911 0.431
C -0.819 3.237 -0.477
C 0.322 -1.013 -0.632
H 0.225 -1.516 -1.600
H 2.501 -3.866 0.761
N -0.482 -1.266 1.736
H 0.421 1.275 1.028
H 0.061 -3.781 1.417
H 2.316 -0.348 -1.163
C 0.208 1.308 -1.716
H 2.123 -2.429 1.712
O 2.447 -2.159 -0.305
H 2.006 -0.349 0.577
H -2.422 1.982 0.218
C -1.188 0.005 1.639
H 0.155 3.581 -0.115
C -0.410 0.332 -0.717
C -0.572 0.993 0.654
C -1.411 2.261 0.534
H -1.453 4.120 -0.567
H 0.323 -3.805 -0.334
H 0.322 0.824 -2.689
H 1.211 1.589 -1.381
H -1.426 0.105 -1.070
H -1.618 2.310 -2.245
H 0.429 -1.108 2.148
H -2.215 -0.211 1.324
C -0.637 2.572 -1.838
H -1.507 2.738 1.513
H -1.247 0.447 2.635
C 1.932 -2.939 0.758
H -1.351 -2.143 0.096
C 1.818 -0.890 -0.362

Rotational constants (GHz): 1.394, 0.484, 0.402

C1CC[C@@H]2[C@H](C1)CN[C@@H]1CCOC[C@@H]21, C12H21NO

35
C1CC[C@@H]2[C@H](C1)CN[C@@H]1CCOC[C@@H]21 C12H21NO
H -1.247 0.514 0.262
H 0.483 1.395 -2.526
H 1.301 0.605 1.889
C -0.588 -2.035 -1.094
H -1.727 -1.740 -2.914
H 0.935 2.627 0.461
C 0.010 0.497 -2.127
H -1.448 -1.580 -0.602
H -0.223 -0.351 -4.101
C -0.682 -1.864 -2.623
C -0.588 0.999 2.818
C 0.612 0.140 -0.749
H 0.957 -2.849 0.988
H 2.063 -1.469 1.078
C 0.689 -1.389 -0.566
H 0.536 2.840 2.816
C 1.022 -1.766 0.872
H -0.325 -2.767 -3.122
N 0.098 -1.136 1.806
H -1.627 0.680 2.720
H -1.145 3.026 3.343
H 0.284 -1.462 2.745
H 1.521 -1.760 -1.175
H -1.051 0.736 -2.001
H -0.241 0.723 3.817
O -0.910 2.906 1.349
C 0.243 0.309 1.752
H -0.610 -3.093 -0.829
H 1.177 -0.929 -3.230
C -0.496 2.506 2.642
C 0.126 -0.657 -3.115
C -0.113 2.312 0.340
H 1.636 0.531 -0.696
C -0.194 0.793 0.377
H -0.480 2.707 -0.605

Rotational constants (GHz): 1.256, 0.513, 0.404

C1CC[C@@H]2[C@H](C1)CNC[C@@H]1NCO[C@@H]21, C11H20N2O

34
C1CC[C@@H]2[C@H](C1)CNC[C@@H]1NCO[C@@H]21 C11H20N2O
C -1.264 -1.735 -0.682
H -0.392 -0.914 3.035
C 0.204 1.349 -3.032
C 0.426 -1.029 1.053
C -0.129 0.533 -0.883
H -2.779 -1.273 2.389
H 2.807 2.127 0.095
H -0.776 1.101 -0.208
H -2.695 -0.322 0.094
H 1.254 2.951 0.247
H 0.822 0.656 -3.607
H 1.949 -0.464 2.436
H -0.379 1.971 -3.706
C 1.727 1.967 0.203
C 1.654 -0.187 1.422
C -2.403 -1.363 0.259
H -3.280 -1.974 0.038
C 0.005 -0.916 -0.424
H -1.763 -2.612 1.881
H 0.519 2.944 -1.855
O -0.691 0.601 -2.202
H 1.959 0.486 -1.338
C 1.228 1.239 -1.030
H 0.715 -2.076 1.204
C -1.973 -1.552 1.708
N 1.049 2.138 -2.171
H 2.498 -0.443 0.768
C -0.728 -0.727 2.012
H 0.806 -1.351 -1.035
H -0.967 0.336 1.956
H -1.023 -2.793 -0.536
N 1.371 1.248 1.419
H -1.562 -1.609 -1.721
H 1.812 1.692 2.209

Rotational constants (GHz): 1.038, 0.643, 0.449